One bond to hydrogen stretched or pressed: calculated positions (Å) and forces (kcal/mol/Å, ±0.2); atoms in the order of the SMILES, hydrogens last

| molecule | bond | relaxed length (Å) | length (Å) | force on H, away from its neighbour (kcal/mol/Å) | energy above the relaxed shape (kcal/mol) |
| --- | --- | --- | --- | --- | --- |
| C/C(=C/Br)S(C)(=O)=O | C1–H11 | 1.089 | 1.305 | -92.1 | 12.2 |
| C#CC[C@H]1N[C@H]1C(F)F | C6–H15 | 1.083 | 1.408 | -107.1 | 23.6 |
| C[S@](=O)NC(=O)NCN | C1–H11 | 1.088 | 0.958 | 149.0 | 8.5 |
| CC(=O)OCSSCOC(C)=O | C1–H15 | 1.088 | 1.304 | -93.2 | 12.4 |
| CSc1cccnc1C(F)F | C6–H17 | 1.081 | 1.191 | -64.2 | 3.9 |
| CC(C)[SiH2]CN(C)C | C3–H15 | 1.092 | 0.961 | 145.0 | 8.3 |

C/C(=C/Br)S(C)(=O)=O

15
positions, forces
C 0.416 1.518 1.168 58.8 -20.0 47.7
C -0.248 0.264 0.678 4.5 1.1 2.7
C -1.542 0.028 0.896 -0.9 0.3 0.4
Br -2.531 -1.467 0.353 0.3 0.4 0.0
S 0.822 -0.873 -0.185 1.0 0.2 0.2
C 0.248 -0.808 -1.852 -0.1 -0.2 -0.2
O 0.616 -2.196 0.318 -0.2 0.1 0.0
O 2.128 -0.285 -0.152 0.1 -0.6 -0.7
H -0.301 2.132 1.708 2.7 -0.9 2.9
H 0.822 2.090 0.336 4.2 -1.2 2.5
H 1.415 1.225 1.955 -70.4 20.8 -55.6
H -2.148 0.744 1.432 -0.1 -0.1 0.1
H 0.347 0.210 -2.218 0.1 0.2 0.0
H 0.901 -1.477 -2.408 0.2 0.0 0.0
H -0.780 -1.155 -1.895 -0.3 0.0 0.1

C#CC[C@H]1N[C@H]1C(F)F

16
positions, forces
C -1.902 -2.216 -1.973 1.0 0.8 1.3
C -1.181 -1.749 -1.128 -0.6 -0.3 -0.6
C -0.290 -1.155 -0.132 -0.4 -1.0 0.3
C 0.269 0.160 -0.619 4.6 1.2 -1.7
N -0.499 1.364 -0.296 5.2 3.4 0.5
C 0.834 1.182 0.287 65.4 51.5 -37.1
C 0.849 0.999 1.767 9.6 6.8 -0.4
F 1.066 2.194 2.374 -1.1 -1.4 0.7
F 1.879 0.184 2.124 -1.4 0.1 -0.1
H -2.546 -2.632 -2.707 -0.3 -0.3 -0.5
H -0.843 -1.000 0.794 0.1 -0.1 -0.2
H 0.528 -1.844 0.083 0.0 0.1 -0.1
H 0.722 0.114 -1.601 -0.1 -0.3 -0.1
H -0.467 2.034 -1.054 -1.0 -0.7 1.0
H 1.905 1.961 -0.190 -80.2 -59.8 38.4
H -0.077 0.584 2.160 -0.6 -0.2 -1.4

C[S@](=O)NC(=O)NCN

18
positions, forces
C -0.559 -2.059 2.154 134.7 -40.5 26.1
S 0.433 -0.575 2.197 3.7 0.0 0.7
O -0.289 0.394 3.032 -1.0 -0.2 0.1
N 0.065 -0.065 0.592 -0.7 0.4 -0.8
C 0.789 -0.631 -0.436 0.2 -0.4 0.1
O 1.390 -1.683 -0.314 0.1 -0.1 0.0
N 0.767 0.079 -1.614 -0.3 0.1 0.4
C -0.219 1.091 -1.919 0.1 0.3 -0.5
N 0.002 2.263 -1.084 0.1 0.3 0.1
H -0.469 -2.524 3.133 2.0 -0.3 -0.1
H -1.463 -1.795 1.981 -140.6 41.2 -27.3
H -0.165 -2.709 1.378 1.8 -0.1 0.9
H -0.075 0.943 0.538 0.0 -0.1 0.1
H 1.161 -0.438 -2.380 0.0 -0.1 -0.2
H -0.138 1.286 -2.990 -0.1 0.0 0.2
H -1.231 0.736 -1.714 -0.1 -0.1 0.0
H -0.749 2.931 -1.196 0.1 -0.2 -0.1
H 0.871 2.718 -1.332 -0.2 -0.1 0.0

CC(=O)OCSSCOC(C)=O

22
positions, forces
C -3.886 0.268 -1.007 -24.4 36.2 -67.2
C -2.448 0.594 -0.751 0.3 2.6 -4.8
O -2.004 1.072 0.259 -1.7 -0.6 0.1
O -1.697 0.278 -1.835 0.6 -0.4 0.1
C -0.295 0.432 -1.693 -0.3 0.0 0.4
S 0.548 -1.155 -1.466 -0.1 -0.2 0.2
S -0.342 -1.904 0.200 0.1 -0.1 -0.3
C 0.324 -0.856 1.518 0.3 0.6 0.1
O 1.740 -0.902 1.576 -0.2 0.0 -0.2
C 2.395 0.171 1.064 0.2 0.0 0.2
C 3.873 -0.071 1.086 -0.6 0.2 0.4
O 1.851 1.165 0.666 0.1 -0.3 0.0
H -4.487 0.599 -0.168 -1.5 2.2 -3.1
H -3.985 -0.807 -1.138 -1.5 1.0 -4.0
H -4.283 0.842 -2.109 28.4 -41.0 78.7
H -0.059 1.097 -0.867 0.0 0.0 -0.1
H 0.091 0.823 -2.631 -0.1 0.1 -0.1
H -0.027 0.164 1.390 0.1 -0.2 0.1
H -0.059 -1.287 2.440 -0.1 0.0 0.0
H 4.102 -0.924 0.450 0.1 -0.1 -0.3
H 4.388 0.813 0.730 0.1 0.1 -0.1
H 4.192 -0.316 2.097 0.0 0.0 -0.1

CSc1cccnc1C(F)F

18
positions, forces
C 0.234 -1.618 -2.166 -0.4 0.1 -0.2
S 0.198 0.188 -2.092 0.0 0.0 -0.4
C -0.295 0.388 -0.402 0.6 0.0 0.7
C -1.650 0.412 -0.080 0.4 0.2 0.2
C -2.039 0.583 1.241 -1.5 0.2 3.0
C -1.052 0.733 2.206 -11.4 7.7 56.5
N 0.251 0.720 1.921 -2.9 0.3 3.3
C 0.617 0.552 0.650 -0.5 0.0 -1.4
C 2.113 0.555 0.462 0.1 -0.1 0.8
F 2.508 1.564 -0.348 0.0 0.4 -0.3
F 2.534 -0.608 -0.106 0.2 -0.3 -0.1
H 0.988 -2.006 -1.487 0.3 -0.1 0.2
H 0.500 -1.874 -3.189 0.0 0.0 0.0
H -0.743 -2.033 -1.934 0.1 0.0 0.0
H -2.380 0.302 -0.869 -0.2 0.0 0.0
H -3.083 0.604 1.519 0.4 0.1 -0.3
H -1.336 0.886 3.352 15.0 -8.2 -61.9
H 2.605 0.665 1.425 -0.2 0.0 -0.1

CC(C)[SiH2]CN(C)C

25
positions, forces
C 3.145 0.129 -0.583 0.2 0.5 -0.6
C 1.642 0.373 -0.439 -1.6 -2.0 2.1
C 1.351 1.839 -0.110 -56.2 -81.8 95.3
Si 0.887 -0.762 0.846 0.3 -0.1 -0.9
C -0.936 -0.361 1.105 0.0 -0.1 -0.2
N -1.677 -0.168 -0.139 -0.1 0.5 0.7
C -3.001 0.361 0.137 0.1 -0.1 -0.6
C -1.790 -1.412 -0.877 0.1 -0.3 -0.1
H 3.667 0.361 0.346 0.0 -0.1 0.2
H 3.567 0.764 -1.364 0.3 -0.2 0.1
H 3.368 -0.907 -0.840 0.0 0.1 0.0
H 1.153 0.137 -1.390 0.1 0.0 -0.2
H 1.773 2.114 0.859 -1.4 -1.5 1.7
H 0.280 2.035 -0.088 -1.2 -1.4 2.0
H 1.744 2.419 -0.768 59.5 86.6 -99.9
H 1.571 -0.570 2.148 0.0 0.0 0.1
H 1.080 -2.176 0.446 0.0 -0.3 0.2
H -0.968 0.577 1.667 -0.1 0.0 -0.1
H -1.414 -1.120 1.751 0.0 0.2 0.0
H -2.914 1.313 0.658 0.0 0.1 0.0
H -3.597 -0.323 0.761 -0.1 -0.1 0.1
H -3.533 0.526 -0.800 0.1 0.0 0.3
H -2.338 -1.239 -1.801 -0.1 0.0 0.0
H -0.803 -1.794 -1.133 0.1 0.0 -0.1
H -2.316 -2.190 -0.301 -0.1 0.0 0.0